Tautomers (calculated, gas phase, 298.15 K, machine-learned potential, ±1.2 kJ/mol)

| tautomer A | tautomer B | ΔH (A to B) (kJ/mol) | ΔG (A to B) (kJ/mol) | B at equilibrium (%) |
| --- | --- | --- | --- | --- |
| S=C1CC=C2CCNC2=N1 | Sc1ccc2c(n1)NCC2 | -74.5 | -72.8 | >99 |
| SC1=NC2=NCCC2C=C1 | Sc1ccc2c(n1)NCC2 | -98.8 | -98.9 | >99 |
| S=c1ccc2c([nH]1)NCC2 | Sc1ccc2c(n1)NCC2 | -27.5 | -29.0 | >99 |
| S=C1CC=C2CCN=C2N1 | Sc1ccc2c(n1)NCC2 | -41.3 | -39.0 | >99 |
| S=c1cc[nH]nn1 | Sc1ccnnn1 | -26.9 | -26.2 | >99 |
| S=c1ccnn[nH]1 | Sc1ccnnn1 | 15.8 | 14.3 | <1 |
| SC1=CN=NC1 | Sc1cn[nH]c1 | -100.7 | -100.6 | >99 |
| S=C1C=NNC1 | Sc1cn[nH]c1 | -83.4 | -84.7 | >99 |
| S=C1CN=NC1 | Sc1cn[nH]c1 | -118.7 | -120.0 | >99 |
| Sc1c[nH]nn1 | Sc1cn[nH]n1 | -14.3 | -13.6 | >99 |
| S=c1cn[nH][nH]1 | Sc1cn[nH]n1 | -68.0 | -71.2 | >99 |
| S=C1CN=NN1 | Sc1cn[nH]n1 | -55.5 | -57.5 | >99 |
| Sc1cnn[nH]1 | Sc1cn[nH]n1 | -14.6 | -15.6 | >99 |